## Electron affinities of radicals, computed (isolated molecules, 298.15 K, ±0.5 kcal/mol)

| radical | anion | electron affinity (kcal/mol) |
| --- | --- | --- |
| [NH]c1ccc(C=C(O)CS)cc1 | [NH-]c1ccc(C=C(O)CS)cc1 | 42.8 |
| Nc1ccc(C=C([O])CS)cc1 | Nc1ccc(C=C([O-])CS)cc1 | 49.4 |
| Nc1ccc(C=C(O)C[S])cc1 | Nc1ccc(C=C(O)C[S-])cc1 | 65.0 |
| [NH]C(=O)C1=CCCC1CF | [NH-]C(=O)C1=CCCC1CF | 71.5 |
| CCC=C[CH]C(N)=O | CCC=C[CH-]C(N)=O | 34.8 |
| CCC=CCC([NH])=O | CCC=CCC([NH-])=O | 67.0 |
| C=Cc1cc(S(=O)(=O)c2cccc([NH])n2)ccc1C | C=Cc1cc(S(=O)(=O)c2cccc([NH-])n2)ccc1C | 61.8 |
| [O]N=C[N+](=O)[O-] | O=[N+]([O-])C=N[O-] | 65.4 |
| [NH]C(=O)c1cnccc1CN | [NH-]C(=O)c1cnccc1CN | 79.5 |
| CP(C)C1C([NH])NCN1CC(F)(F)C(C)(C)C | CP(C)C1C([NH-])NCN1CC(F)(F)C(C)(C)C | 38.4 |
| CP(C)C1C(N)[N]CN1CC(F)(F)C(C)(C)C | CP(C)C1C(N)[N-]CN1CC(F)(F)C(C)(C)C | 34.1 |